# Calculated bonds broken and formed (isolated molecules, 298.15 K, bond dissociation enthalpies in kcal/mol, ±0.5 kcal/mol)

CC(C)C(C)C#N + F → CC(F)C#N + CCC: ΔH 17.2 kcal/mol
  broken: C-C in CC(C)C(C)C#N 80.1, F-H in F 136.3
  formed: C-F in CC(F)C#N 100.8, C-H in CCC 98.4